Computed bond lengths and angles (isolated molecules, atoms numbered as in the SMILES, hydrogens last)

CC(=O)[C@@H]1C=C[C@H](B(O)O)C=C1

bond: length (Å)
C1-C2: 1.501
C2=O3: 1.213
C2-C4: 1.531
C4-C5: 1.510
C5=C6: 1.334
C6-C7: 1.500
C7-B8: 1.601
B8-O9: 1.350
B8-O10: 1.365
C7-C11: 1.497
C11=C12: 1.333
C12-C4: 1.500

angle: value (degrees)
C1-C2-O3: 121.7
C1-C2-C4: 116.6
O3-C2-C4: 121.6
C2-C4-C5: 107.0
C2-C4-C12: 111.6
C5-C4-C12: 111.6
C4-C5-C6: 122.3
C5-C6-C7: 123.6
C6-C7-B8: 109.0
C6-C7-C11: 111.2
B8-C7-C11: 111.1
C7-B8-O9: 123.5
C7-B8-O10: 117.3
O9-B8-O10: 119.2

CC(=O)[C@@H]1C=C[C@H](C(C)(C)C)C=C1

bond: length (Å)
C1-C2: 1.504
C2=O3: 1.211
C2-C4: 1.533
C4-C5: 1.498
C5=C6: 1.334
C6-C7: 1.502
C7-C8: 1.560
C8-C9: 1.525
C8-C10: 1.529
C8-C11: 1.529
C7-C12: 1.502
C12=C13: 1.334
C13-C4: 1.502

angle: value (degrees)
C1-C2-O3: 122.2
C1-C2-C4: 117.4
O3-C2-C4: 120.4
C2-C4-C5: 113.3
C2-C4-C13: 108.5
C5-C4-C13: 111.7
C4-C5-C6: 124.0
C5-C6-C7: 124.7
C6-C7-C8: 112.9
C6-C7-C12: 110.9
C8-C7-C12: 113.1
C7-C8-C9: 110.9
C7-C8-C10: 109.7
C7-C8-C11: 109.6